Electron affinities of radicals (computed, isolated molecules, 298.15 K, ±0.02 eV)

| radical | anion | electron affinity (eV) |
| --- | --- | --- |
| O=C[CH]C(=O)C=CO | O=C[CH-]C(=O)C=CO | 3.179 |
| [O]C=CC(=O)CC=O | O=CCC(=O)C=C[O-] | 3.250 |
| COCOCC[NH] | COCOCC[NH-] | 0.886 |
| [CH2]C(=O)CCCCBr | [CH2-]C(=O)CCCCBr | 2.151 |
| CC(=O)[CH]CCCBr | CC(=O)[CH-]CCCBr | 2.090 |
| COC1CCCCC1[S] | COC1CCCCC1[S-] | 2.234 |